**Vibrations, computed (gas phase, harmonic)**

**C/N=C(\C)COC, C5H11NO**

Harmonic vibrations (cm^-1): 57, 66, 96, 108, 170, 247, 287, 313, 409, 446, 514, 626, 797, 930, 975, 996, 1042, 1098, 1107, 1138, 1168, 1188, 1230, 1287, 1310, 1384, 1400, 1434, 1477, 1483, 1489, 1493, 1496, 1501, 1516, 1520, 1716, 3002, 3014, 3032, 3038, 3060, 3077, 3091, 3103, 3134, 3144, 3147
Zero-point energy: 414.8 kJ/mol
Entropy at 298.15 K (vibrations below 60 cm^-1 counted as 60): 393.4 J/(mol K)
Rotational constants (GHz): 4.851, 1.546, 1.449

**C=C[C@H]1C[C@H]2CCC[C@H]2N1, C9H15N**

Harmonic vibrations (cm^-1): 79, 88, 101, 230, 265, 340, 377, 394, 457, 551, 567, 601, 674, 713, 809, 833, 866, 882, 913, 928, 938, 943, 962, 997, 1004, 1021, 1047, 1067, 1071, 1107, 1138, 1160, 1197, 1202, 1224, 1241, 1272, 1296, 1303, 1314, 1317, 1334, 1344, 1350, 1361, 1364, 1391, 1433, 1469, 1483, 1489, 1495, 1508, 1695, 2942, 2998, 3038, 3039, 3043, 3053, 3078, 3092, 3101, 3110, 3114, 3141, 3155, 3235, 3539
Zero-point energy: 597.4 kJ/mol
Entropy at 298.15 K (vibrations below 60 cm^-1 counted as 60): 390.4 J/(mol K)
Rotational constants (GHz): 3.142, 0.837, 0.765

**C=C[C@H]1C[C@H]2CCC[C@@H]2N1, C9H15N**

Harmonic vibrations (cm^-1): 44, 84, 112, 194, 287, 320, 337, 377, 400, 532, 593, 616, 642, 697, 762, 808, 847, 876, 904, 919, 939, 969, 979, 994, 1007, 1018, 1037, 1091, 1098, 1148, 1159, 1168, 1189, 1199, 1236, 1260, 1266, 1286, 1304, 1314, 1316, 1324, 1329, 1337, 1373, 1404, 1419, 1434, 1467, 1493, 1501, 1505, 1521, 1689, 2908, 3013, 3035, 3040, 3047, 3055, 3067, 3095, 3107, 3112, 3121, 3128, 3145, 3236, 3537
Zero-point energy: 596.7 kJ/mol
Entropy at 298.15 K (vibrations below 60 cm^-1 counted as 60): 395.6 J/(mol K)
Rotational constants (GHz): 3.591, 0.780, 0.691

**C=C[C@H]1C[C@@H]2CCC[C@H]2N1, C9H15N**

Harmonic vibrations (cm^-1): 44, 107, 116, 185, 274, 295, 359, 402, 490, 556, 589, 608, 633, 701, 765, 812, 847, 868, 898, 916, 951, 968, 984, 996, 1009, 1014, 1029, 1061, 1094, 1143, 1158, 1159, 1177, 1188, 1226, 1246, 1270, 1282, 1300, 1310, 1315, 1326, 1330, 1357, 1379, 1408, 1425, 1434, 1442, 1493, 1502, 1505, 1521, 1690, 2915, 3002, 3013, 3045, 3048, 3054, 3066, 3094, 3106, 3108, 3119, 3137, 3157, 3250, 3556
Zero-point energy: 597.1 kJ/mol
Entropy at 298.15 K (vibrations below 60 cm^-1 counted as 60): 392.3 J/(mol K)
Rotational constants (GHz): 2.741, 0.912, 0.821

**C=C[C@H]1C[C@@H]2CCC[C@@H]2N1, C9H15N**

Harmonic vibrations (cm^-1): 72, 95, 109, 218, 275, 348, 362, 374, 425, 552, 572, 686, 714, 728, 813, 815, 849, 887, 895, 925, 937, 939, 966, 979, 992, 1019, 1042, 1058, 1069, 1095, 1118, 1164, 1186, 1201, 1224, 1242, 1266, 1284, 1314, 1318, 1320, 1332, 1342, 1348, 1353, 1367, 1384, 1436, 1469, 1483, 1490, 1496, 1509, 1687, 3006, 3038, 3039, 3047, 3052, 3059, 3078, 3092, 3103, 3110, 3114, 3135, 3144, 3233, 3536
Zero-point energy: 597.7 kJ/mol
Entropy at 298.15 K (vibrations below 60 cm^-1 counted as 60): 389.8 J/(mol K)
Rotational constants (GHz): 3.263, 0.876, 0.789

**CC(C)(C)[C@H]1CC[C@H](CN)C[C@H]1[N+](=O)[O-], C11H22N2O2**

Harmonic vibrations (cm^-1): 51, 62, 72, 115, 121, 154, 172, 218, 224, 245, 259, 262, 271, 282, 296, 328, 345, 375, 388, 410, 440, 452, 490, 502, 567, 591, 745, 754, 790, 808, 838, 860, 882, 912, 939, 952, 953, 963, 966, 990, 1008, 1038, 1053, 1055, 1073, 1091, 1108, 1121, 1162, 1176, 1208, 1228, 1248, 1266, 1276, 1294, 1312, 1325, 1338, 1341, 1352, 1358, 1375, 1399, 1402, 1405, 1408, 1410, 1420, 1430, 1437, 1484, 1488, 1490, 1493, 1499, 1503, 1517, 1518, 1522, 1531, 1602, 1660, 2977, 2978, 2999, 3022, 3023, 3029, 3038, 3040, 3054, 3062, 3072, 3095, 3102, 3104, 3106, 3112, 3118, 3121, 3135, 3138, 3504, 3591
Zero-point energy: 872.6 kJ/mol
Entropy at 298.15 K (vibrations below 60 cm^-1 counted as 60): 522.0 J/(mol K)
Rotational constants (GHz): 0.985, 0.413, 0.346